# Enthalpies of homolysis, computed (gas phase, 298.15 K, machine-learned potential, ±0.018 eV)

## CC(C)(C)C=CN

bond  radicals formed                          enthalpy of homolysis (eV)
C-H   CC(C)(C)[C]=CN + [H] (hydrogen atom)     4.752
C-H   CC(C)(C)C=[C]N + [H] (hydrogen atom)     4.589
C-H   [CH2]C(C)(C)C=CN + [H] (hydrogen atom)   4.446
C-N   [CH]=CC(C)(C)C + [NH2] (amino radical)   4.357
C-C   C[C](C)C (tert-butyl radical) + [CH]=CN  4.251
N-H   CC(C)(C)C=C[NH] + [H] (hydrogen atom)    3.773
C-C   [CH3] (methyl radical) + C[C](C)C=CN     3.119

## COCC=CN

bond  radicals formed                     enthalpy of homolysis (eV)
C-H   COC[C]=CN + [H] (hydrogen atom)     4.872
C-H   COCC=[C]N + [H] (hydrogen atom)     4.689
C-N   [CH]=CCOC + [NH2] (amino radical)   4.496
C-C   [CH2]OC + [CH]=CN                   4.325
C-H   [CH2]OCC=CN + [H] (hydrogen atom)   4.202
N-H   COCC=C[NH] + [H] (hydrogen atom)    3.861
C-O   [CH3] (methyl radical) + NC=CC[O]   3.582
C-H   CO[CH]C=CN + [H] (hydrogen atom)    3.483
C-O   C[O] (methoxy radical) + [CH2]C=CN  2.996

## CP(C)C=CN

bond  radicals formed                      enthalpy of homolysis (eV)
C-H   CP(C)C=[C]N + [H] (hydrogen atom)    4.632
C-H   CP(C)[C]=CN + [H] (hydrogen atom)    4.485
C-N   [CH]=CP(C)C + [NH2] (amino radical)  4.476
C-H   [CH2]P(C)C=CN + [H] (hydrogen atom)  4.221
C-P   C[P]C + [CH]=CN                      3.826
N-H   CP(C)C=C[NH] + [H] (hydrogen atom)   3.799
C-P   [CH3] (methyl radical) + C[P]C=CN    2.967